Computed conformers (gas phase, atoms numbered as in the SMILES, hydrogens last, ±0.1 kcal/mol):

**C=C[C@H]1CCN(C=C)C(=O)C1**

{"conformer": "1", "shape": "C1-C2-C3-C4 122°; C5-N6-C7-C8 -1°", "delta_e_kcal_per_mol": 0.00}
{"conformer": "2", "shape": "C1-C2-C3-C4 114°; C5-N6-C7-C8 1°", "delta_e_kcal_per_mol": 0.80}
{"conformer": "3", "shape": "C1-C2-C3-C4 20°; C5-N6-C7-C8 0°", "delta_e_kcal_per_mol": 1.73}
{"conformer": "4", "shape": "C1-C2-C3-C4 115°; C5-N6-C7-C8 -6°", "delta_e_kcal_per_mol": 3.60}
{"conformer": "5", "shape": "C1-C2-C3-C4 -117°; C5-N6-C7-C8 -6°", "delta_e_kcal_per_mol": 3.74}

**C=C[C@H]1CCN(C=O)C(=O)C1**

{"conformer": "1", "shape": "C1-C2-C3-C4 -119°; C5-N6-C7-O8 -2°", "delta_e_kcal_per_mol": 0.00}
{"conformer": "2", "shape": "C1-C2-C3-C4 121°; C5-N6-C7-O8 1°", "delta_e_kcal_per_mol": 0.04}
{"conformer": "3", "shape": "C1-C2-C3-C4 -121°; C5-N6-C7-O8 1°", "delta_e_kcal_per_mol": 0.31}
{"conformer": "4", "shape": "C1-C2-C3-C4 113°; C5-N6-C7-O8 -1°", "delta_e_kcal_per_mol": 1.02}
{"conformer": "5", "shape": "C1-C2-C3-C4 119°; C5-N6-C7-O8 0°", "delta_e_kcal_per_mol": 2.03}

**C=C[C@H]1CCN(CN)C(=O)C1**

{"conformer": "1", "shape": "C1-C2-C3-C4 120°; C5-N6-C7-N8 111°; N6-C7-N8-H22 62°", "delta_e_kcal_per_mol": 0.00}
{"conformer": "2", "shape": "C1-C2-C3-C4 -1°; C5-N6-C7-N8 -90°; N6-C7-N8-H22 58°", "delta_e_kcal_per_mol": 0.14}
{"conformer": "3", "shape": "C1-C2-C3-C4 122°; C5-N6-C7-N8 -80°; N6-C7-N8-H22 165°", "delta_e_kcal_per_mol": 0.19}
{"conformer": "4", "shape": "C1-C2-C3-C4 -3°; C5-N6-C7-N8 110°; N6-C7-N8-H22 62°", "delta_e_kcal_per_mol": 0.35}
{"conformer": "5", "shape": "C1-C2-C3-C4 120°; C5-N6-C7-N8 82°; N6-C7-N8-H22 76°", "delta_e_kcal_per_mol": 0.56}

**C=C[C@H]1CCN(Cc2ccccc2)C(=O)C1**

{"conformer": "1", "shape": "C1-C2-C3-C4 -117°; C5-N6-C7-C8 69°; N6-C7-C8-C9 72°", "delta_e_kcal_per_mol": 0.00}
{"conformer": "2", "shape": "C1-C2-C3-C4 -117°; C5-N6-C7-C8 -77°; N6-C7-C8-C9 -55°", "delta_e_kcal_per_mol": 0.60}
{"conformer": "3", "shape": "C1-C2-C3-C4 -123°; C5-N6-C7-C8 -71°; N6-C7-C8-C9 -74°", "delta_e_kcal_per_mol": 0.70}
{"conformer": "4", "shape": "C1-C2-C3-C4 -2°; C5-N6-C7-C8 76°; N6-C7-C8-C9 57°", "delta_e_kcal_per_mol": 0.88}

**C=C[C@H]1CCN(F)C(=O)C1**

{"conformer": "1", "shape": "C1-C2-C3-C4 -119°", "delta_e_kcal_per_mol": 0.00}
{"conformer": "2", "shape": "C1-C2-C3-C4 120°", "delta_e_kcal_per_mol": 0.19}
{"conformer": "3", "shape": "C1-C2-C3-C4 -122°", "delta_e_kcal_per_mol": 0.51}
{"conformer": "4", "shape": "C1-C2-C3-C4 -2°", "delta_e_kcal_per_mol": 0.63}
{"conformer": "5", "shape": "C1-C2-C3-C4 16°", "delta_e_kcal_per_mol": 1.83}